## Calculated bond strengths (isolated molecules, 298.15 K, some bonds left out, ±0.5 kcal/mol)

### CNC#Cc1c(C=O)cccc1NC

{"bond": "C-N", "radicals_formed": "[CH3] (methyl radical) + CNc1cccc(C=O)c1C#C[NH]", "bond_dissociation_enthalpy_kcal_per_mol": 61.2}
{"bond": "C-N", "radicals_formed": "CNC#Cc1c([NH])cccc1C=O + [CH3] (methyl radical)", "bond_dissociation_enthalpy_kcal_per_mol": 71.9}
{"bond": "N-H", "radicals_formed": "C[N]C#Cc1c(C=O)cccc1NC + [H] (hydrogen atom)", "bond_dissociation_enthalpy_kcal_per_mol": 77.9}
{"bond": "N-H", "radicals_formed": "C[N]c1cccc(C=O)c1C#CNC + [H] (hydrogen atom)", "bond_dissociation_enthalpy_kcal_per_mol": 90.0}
{"bond": "C-H", "radicals_formed": "CNC#Cc1c([C]=O)cccc1NC + [H] (hydrogen atom)", "bond_dissociation_enthalpy_kcal_per_mol": 90.7}
{"bond": "C-H", "radicals_formed": "[CH2]Nc1cccc(C=O)c1C#CNC + [H] (hydrogen atom)", "bond_dissociation_enthalpy_kcal_per_mol": 91.5}
{"bond": "C-H", "radicals_formed": "[CH2]NC#Cc1c(C=O)cccc1NC + [H] (hydrogen atom)", "bond_dissociation_enthalpy_kcal_per_mol": 93.8}
{"bond": "C-C", "radicals_formed": "CNC#Cc1[c]cccc1NC + [CH]=O (formyl radical)", "bond_dissociation_enthalpy_kcal_per_mol": 99.6}
{"bond": "C-N", "radicals_formed": "CNC#Cc1[c]cccc1C=O + C[NH]", "bond_dissociation_enthalpy_kcal_per_mol": 104.0}
{"bond": "C-N", "radicals_formed": "C[NH] + [C]#Cc1c(C=O)cccc1NC", "bond_dissociation_enthalpy_kcal_per_mol": 106.9}
{"bond": "C-H", "radicals_formed": "CNC#Cc1c(C=O)c[c]cc1NC + [H] (hydrogen atom)", "bond_dissociation_enthalpy_kcal_per_mol": 112.4}
{"bond": "C-H", "radicals_formed": "CNC#Cc1c(NC)[c]ccc1C=O + [H] (hydrogen atom)", "bond_dissociation_enthalpy_kcal_per_mol": 112.7}
{"bond": "C-H", "radicals_formed": "CNC#Cc1c(C=O)[c]ccc1NC + [H] (hydrogen atom)", "bond_dissociation_enthalpy_kcal_per_mol": 114.7}
{"bond": "C-C", "radicals_formed": "[C]#CNC + CNc1[c]c(C=O)ccc1", "bond_dissociation_enthalpy_kcal_per_mol": 124.7}

### O=[N+]([O-])COC(F)(F)F

{"bond": "C-N", "radicals_formed": "O=[N+][O-] + [CH2]OC(F)(F)F", "bond_dissociation_enthalpy_kcal_per_mol": 56.4}
{"bond": "C-O", "radicals_formed": "[CH2][N+](=O)[O-] + [O]C(F)(F)F", "bond_dissociation_enthalpy_kcal_per_mol": 93.4}
{"bond": "C-H", "radicals_formed": "O=[N+]([O-])[CH]OC(F)(F)F + [H] (hydrogen atom)", "bond_dissociation_enthalpy_kcal_per_mol": 98.2}
{"bond": "C-O", "radicals_formed": "[O]C[N+](=O)[O-] + F[C](F)F", "bond_dissociation_enthalpy_kcal_per_mol": 100.3}
{"bond": "C-F", "radicals_formed": "O=[N+]([O-])CO[C](F)F + [F] (fluorine atom)", "bond_dissociation_enthalpy_kcal_per_mol": 127.4}

### CC(C)(C)c1cnccc1Br

{"bond": "C-Br", "radicals_formed": "CC(C)(C)c1[c]ccnc1 + [Br] (bromine atom)", "bond_dissociation_enthalpy_kcal_per_mol": 76.3}
{"bond": "C-C", "radicals_formed": "[CH3] (methyl radical) + C[C](C)c1cnccc1Br", "bond_dissociation_enthalpy_kcal_per_mol": 76.6}
{"bond": "C-C", "radicals_formed": "C[C](C)C (tert-butyl radical) + Brc1[c]cncc1", "bond_dissociation_enthalpy_kcal_per_mol": 96.8}
{"bond": "C-H", "radicals_formed": "[CH2]C(C)(C)c1cnccc1Br + [H] (hydrogen atom)", "bond_dissociation_enthalpy_kcal_per_mol": 100.6}
{"bond": "C-H", "radicals_formed": "CC(C)(C)c1[c]nccc1Br + [H] (hydrogen atom)", "bond_dissociation_enthalpy_kcal_per_mol": 104.6}
{"bond": "C-H", "radicals_formed": "CC(C)(C)c1cn[c]cc1Br + [H] (hydrogen atom)", "bond_dissociation_enthalpy_kcal_per_mol": 107.8}
{"bond": "C-H", "radicals_formed": "CC(C)(C)c1cnc[c]c1Br + [H] (hydrogen atom)", "bond_dissociation_enthalpy_kcal_per_mol": 113.5}

### CCOC1SCCS1

{"bond": "C-O", "radicals_formed": "[CH2]C (ethyl radical) + [O]C1SCCS1", "bond_dissociation_enthalpy_kcal_per_mol": 80.6}
{"bond": "C-C", "radicals_formed": "[CH3] (methyl radical) + [CH2]OC1SCCS1", "bond_dissociation_enthalpy_kcal_per_mol": 89.0}
{"bond": "C-H", "radicals_formed": "CCO[C]1SCCS1 + [H] (hydrogen atom)", "bond_dissociation_enthalpy_kcal_per_mol": 91.7}
{"bond": "C-H", "radicals_formed": "CCOC1S[CH]CS1 + [H] (hydrogen atom)", "bond_dissociation_enthalpy_kcal_per_mol": 92.0}
{"bond": "C-H", "radicals_formed": "C[CH]OC1SCCS1 + [H] (hydrogen atom)", "bond_dissociation_enthalpy_kcal_per_mol": 96.7}
{"bond": "C-H", "radicals_formed": "[CH2]COC1SCCS1 + [H] (hydrogen atom)", "bond_dissociation_enthalpy_kcal_per_mol": 102.7}